Relaxed molecules, calculated positions (Å). Atoms in the order of the SMILES, hydrogens last

20
C5H10O4S
C 0.081 -0.924 -2.421
S -0.009 -1.992 -0.982
O 1.402 -2.253 -0.550
C -0.668 -0.729 0.187
O -1.259 -1.377 1.273
C 0.487 0.165 0.658
O 1.266 -0.567 1.587
C -0.026 1.403 1.364
C -0.649 2.401 0.435
O -0.751 2.244 -0.760
H -0.931 -0.680 -2.737
H 0.585 -1.499 -3.193
H 0.640 -0.019 -2.196
H -1.432 -0.173 -0.354
H -0.539 -1.547 1.897
H 1.094 0.464 -0.197
H 1.683 -1.270 1.061
H -0.754 1.138 2.136
H 0.803 1.891 1.884
H -1.022 3.325 0.908

SMILES: C[S@@](=O)[C@@H](O)[C@H](O)CC=O

---

31
C15H16
C 2.406 2.187 -2.852
C 1.461 1.150 -2.312
C 1.866 0.245 -1.334
C 0.982 -0.700 -0.820
C -0.333 -0.770 -1.273
C -1.312 -1.742 -0.679
C -2.172 -1.102 0.427
C -1.343 -0.638 1.592
C -0.978 -1.530 2.600
C -0.154 -1.129 3.645
C 0.320 0.178 3.695
C -0.039 1.077 2.698
C -0.864 0.670 1.654
C -0.738 0.134 -2.257
C 0.145 1.076 -2.768
H 3.440 1.915 -2.653
H 2.222 3.158 -2.390
H 2.285 2.306 -3.927
H 2.884 0.277 -0.968
H 1.318 -1.386 -0.052
H -0.777 -2.595 -0.260
H -1.974 -2.124 -1.459
H -2.910 -1.830 0.767
H -2.718 -0.257 0.004
H -1.346 -2.548 2.566
H 0.117 -1.833 4.420
H 0.961 0.493 4.506
H 0.325 2.095 2.728
H -1.130 1.369 0.872
H -1.754 0.095 -2.629
H -0.191 1.761 -3.537

SMILES: Cc1ccc(CCc2ccccc2)cc1

---

23
C11H11Br
C 2.778 1.201 -2.967
C 1.902 0.701 -1.854
C 0.545 1.023 -1.803
C -0.263 0.577 -0.767
C 0.262 -0.213 0.261
C -0.541 -0.719 1.371
C -1.861 -0.537 1.557
C -2.556 -1.086 2.697
C -3.858 -0.961 2.980
Br -5.076 -0.010 1.903
C 1.622 -0.534 0.207
C 2.427 -0.087 -0.831
H 2.183 1.583 -3.793
H 3.421 0.408 -3.347
H 3.424 2.008 -2.618
H 0.114 1.631 -2.588
H -1.310 0.847 -0.764
H 0.001 -1.303 2.109
H -2.448 0.033 0.849
H -1.970 -1.662 3.405
H -4.320 -1.396 3.851
H 2.049 -1.147 0.990
H 3.475 -0.356 -0.849

SMILES: Cc1ccc(/C=C/C=C\Br)cc1

---

24
C8H11F3O2
C -2.206 -1.053 -1.050
C -1.042 -0.410 -1.145
C -0.679 0.466 -2.307
C -0.030 -0.535 -0.036
C 1.325 -1.003 -0.542
C 2.245 -1.483 0.550
F 1.708 -2.501 1.234
F 3.400 -1.920 0.033
F 2.545 -0.530 1.437
O 0.182 0.758 0.567
C -0.602 1.051 1.629
C -0.283 2.418 2.154
O -1.431 0.304 2.074
H -2.443 -1.653 -0.184
H -2.948 -0.981 -1.833
H 0.177 0.068 -2.854
H -0.410 1.465 -1.966
H -1.513 0.548 -3.001
H -0.413 -1.212 0.725
H 1.832 -0.204 -1.079
H 1.185 -1.844 -1.221
H -0.488 3.159 1.385
H 0.775 2.478 2.400
H -0.887 2.615 3.032

SMILES: C=C(C)[C@@H](CC(F)(F)F)OC(C)=O

---

22
C6H13NOSi
C 1.529 1.581 1.578
C 1.483 1.867 0.279
C 0.940 0.966 -0.797
C 0.551 -0.397 -0.297
N -0.517 -0.753 0.288
C -1.572 0.227 0.494
Si -2.865 0.016 -0.853
O 1.543 -1.285 -0.517
C 1.300 -2.607 -0.046
H 1.938 2.287 2.286
H 1.161 0.640 1.965
H 1.859 2.823 -0.067
H 0.079 1.443 -1.269
H 1.694 0.836 -1.574
H -2.043 0.022 1.457
H -1.217 1.262 0.531
H -3.405 -1.355 -0.827
H -3.971 0.979 -0.664
H -2.238 0.260 -2.169
H 0.411 -3.023 -0.514
H 1.157 -2.610 1.033
H 2.181 -3.177 -0.318

SMILES: C=CC/C(=N\C[SiH3])OC

---

20
C6H11ClO2
O 0.822 1.511 2.300
C -0.154 0.575 1.898
C 0.132 -0.030 0.526
C -0.780 -1.227 0.277
C -0.597 -1.890 -1.072
Cl 1.059 -2.539 -1.272
C -0.054 1.008 -0.548
C 0.932 1.220 -1.606
O 0.841 2.131 -0.503
H 1.044 2.050 1.534
H -1.154 1.028 1.893
H -0.156 -0.214 2.651
H 1.174 -0.357 0.516
H -1.826 -0.908 0.341
H -0.623 -1.968 1.064
H -1.270 -2.733 -1.191
H -0.752 -1.194 -1.893
H -1.084 1.297 -0.747
H 1.821 0.603 -1.616
H 0.624 1.638 -2.555

SMILES: OC[C@@H](CCCl)[C@@H]1CO1